## Vibrations of CC(=O)/C=C/C=C/Oc1ccccc1, C12H12O2, computed (isolated molecules, harmonic)

Frequencies (harmonic, cm-1): 27, 37, 48, 77, 111, 119, 160, 220, 223, 241, 311, 353, 415, 420, 446, 496, 552, 579, 600, 623, 646, 704, 770, 822, 838, 845, 881, 907, 914, 945, 970, 982, 1002, 1018, 1020, 1044, 1047, 1099, 1155, 1169, 1174, 1190, 1215, 1257, 1276, 1316, 1327, 1336, 1354, 1367, 1398, 1474, 1484, 1492, 1530, 1641, 1645, 1653, 1692, 1750, 3041, 3110, 3155, 3165, 3168, 3169, 3185, 3188, 3194, 3204, 3210, 3216
Zero-point energy: 130.7 kcal/mol
Entropy at 298.15 K (vibrations below 60 cm^-1 counted as 60): 488.9 J/(mol K)
Rotational constants (GHz): 2.835, 0.193, 0.184